**Geometry (computed, gas phase, Å, at the energy minimum)**

38
C12H15ClN4O5S
C -0.07 1.75 1.64
H 1.57 -1.09 -0.54
N 0.93 -1.29 -3.51
H -1.11 1.88 1.32
C -1.16 -1.99 -3.57
C 0.65 0.74 0.74
N 0.65 -1.45 -0.26
H 1.06 1.18 3.35
H -1.87 0.37 3.52
H -2.14 -2.39 -3.42
O 0.91 2.52 -0.83
S 0.23 -2.69 -1.24
O 2.30 0.76 -1.00
H 2.55 3.21 -1.89
O -1.05 -3.17 -0.84
C -1.24 -0.94 1.26
C -1.09 0.15 -0.90
H 1.42 0.24 1.32
Cl -1.47 -2.47 3.46
O -0.91 -1.32 -4.69
C -0.26 -0.40 0.20
N 0.46 -0.88 -4.60
H 0.41 -1.42 2.59
C 1.39 1.34 -0.44
H -0.31 2.19 3.72
C -0.63 -1.11 2.65
H 0.40 2.72 1.51
H -0.55 -0.13 4.55
C -0.81 0.13 3.53
O 1.38 -3.52 -1.31
H -2.09 -0.27 1.33
H 0.97 3.96 -2.23
H -1.60 -1.90 0.90
C 1.49 3.04 -2.04
C -0.03 -2.00 -2.82
C 0.01 1.35 3.11
H 1.34 2.33 -2.85
N -1.75 0.59 -1.75

Structure: COC(=O)[C@H]1CCC[C@@H](Cl)C[C@]1(C#N)NS(=O)(=O)c1conn1

38
C12H15ClN4O5S
C 0.32 -0.07 0.31
N 0.53 1.37 0.55
C -0.30 -0.63 1.53
O 0.66 1.18 -2.25
S -0.66 2.36 1.06
H 2.40 -0.10 0.79
Cl 3.63 -2.51 0.64
H -0.61 -3.80 -1.21
H 1.51 -2.28 1.56
O -0.67 2.18 4.93
H 2.07 -0.53 -0.89
H 0.37 -1.66 -2.29
H -0.83 -2.85 0.24
O -0.35 3.64 0.52
H 1.08 1.81 -0.17
H -0.71 1.54 -4.45
O -1.93 1.74 0.89
C 1.87 -2.15 0.54
C 1.74 -0.68 0.14
H -2.12 1.33 3.73
C 1.23 -3.17 -0.38
C -1.40 1.91 -3.70
C -0.47 -1.71 -1.59
H -1.04 2.86 -3.30
H 1.79 -3.18 -1.32
H -1.37 -1.85 -2.19
C -1.21 1.90 3.76
C -0.41 0.69 -1.98
N 0.54 2.93 4.64
C -0.24 -2.92 -0.68
N -0.77 -1.07 2.48
C -0.43 2.42 2.79
C -0.63 -0.34 -0.90
N 0.63 3.04 3.40
H 1.36 -4.15 0.07
H -1.65 -0.24 -0.54
O -1.54 0.96 -2.63
H -2.40 2.02 -4.11

Structure: COC(=O)[C@H]1CCC[C@@H](Cl)C[C@@]1(C#N)NS(=O)(=O)c1conn1

41
C14H21N3O3
H 2.95 -1.79 -0.06
H -2.10 2.40 -1.45
H -1.96 0.63 3.01
C 1.55 -0.29 0.52
H 0.99 0.15 -1.92
O -0.56 -1.58 3.42
C 1.37 -2.72 1.08
H 1.66 -3.73 0.78
C 1.87 -1.71 0.06
H -3.38 1.75 -3.44
C 1.96 -2.39 2.45
H 2.31 -0.66 3.68
H 2.03 0.46 -0.11
H -1.63 0.37 4.73
C -0.15 1.94 -2.27
H 3.04 -2.53 2.42
C -0.55 0.22 -0.43
N 0.12 -0.10 0.60
C 0.60 2.80 -1.35
O 2.11 -0.04 1.80
N -2.25 0.11 -2.86
N 1.18 3.48 -0.62
C 0.25 -0.70 3.25
H 1.55 -3.04 3.22
H -0.39 -0.31 -3.82
C -0.05 0.45 -1.84
C -1.31 0.90 3.84
H -1.33 1.97 4.01
O 0.04 0.59 3.52
H -1.89 1.56 -4.37
H 0.29 -2.69 1.14
H -2.83 -0.51 -3.41
C 1.70 -0.94 2.82
H -1.63 0.32 -0.30
H 0.34 2.02 -3.24
C -1.60 2.40 -2.42
H 1.42 -1.88 -0.92
C -0.88 -0.37 -2.83
H -0.87 -1.42 -2.53
H -1.62 3.42 -2.80
C -2.33 1.47 -3.37

Structure: COC(=O)[C@H]1CCC[C@@H](/N=C\[C@H]2CNCC[C@H]2C#N)O1